**Calculated conformers (gas phase, atoms numbered as in the SMILES, hydrogens last, from a machine-learned potential, ±0.1 kcal/mol)**

**C[C@H](C(=O)O)P(C)C**

| conformer | shape | relative energy (kcal/mol) |
| --- | --- | --- |
| 1 | C1-C2-C3-O4 -39°; C2-C3-O5-H13 178°; C1-C2-P6-C7 167° | 0.00 |
| 2 | C1-C2-C3-O4 -31°; C2-C3-O5-H13 179°; C1-C2-P6-C7 -73° | 1.81 |
| 3 | C1-C2-C3-O4 -107°; C2-C3-O5-H13 -178°; C1-C2-P6-C7 -175° | 2.82 |
| 4 | C1-C2-C3-O4 -35°; C2-C3-O5-H13 -3°; C1-C2-P6-C7 175° | 4.97 |

**CC(C)c1ccc(NN)cc1**

| conformer | shape | relative energy (kcal/mol) |
| --- | --- | --- |
| 1 | C1-C2-C4-C5 -64°; C6-C7-N8-N9 -26°; C7-N8-N9-H22 -33° | 0.00 |
| 2 | C1-C2-C4-C5 -62°; C6-C7-N8-N9 159°; C7-N8-N9-H22 151° | 1.14 |

**O=C(CCCO)Cc1cccs1**

| conformer | shape | relative energy (kcal/mol) |
| --- | --- | --- |
| 1 | O1-C2-C3-C4 -79°; C2-C3-C4-C5 48°; C3-C4-C5-O6 51°; C4-C5-O6-H19 -78°; O1-C2-C7-C8 116°; hydrogen bond O6-H···O1 2.11 Å | 0.00 |
| 2 | O1-C2-C3-C4 37°; C2-C3-C4-C5 65°; C3-C4-C5-O6 60°; C4-C5-O6-H19 -122°; O1-C2-C7-C8 -105° | 0.05 |
| 3 | O1-C2-C3-C4 8°; C2-C3-C4-C5 81°; C3-C4-C5-O6 -50°; C4-C5-O6-H19 -42°; O1-C2-C7-C8 117°; hydrogen bond O6-H···O1 2.16 Å | 0.65 |
| 4 | O1-C2-C3-C4 -2°; C2-C3-C4-C5 85°; C3-C4-C5-O6 -52°; C4-C5-O6-H19 -37°; O1-C2-C7-C8 -127°; hydrogen bond O6-H···O1 2.10 Å | 0.89 |
| 5 | O1-C2-C3-C4 17°; C2-C3-C4-C5 -71°; C3-C4-C5-O6 86°; C4-C5-O6-H19 -43°; O1-C2-C7-C8 -102°; hydrogen bond O6-H···O1 1.87 Å | 1.08 |

**CC/C=C/CCC#N**

| conformer | shape | relative energy (kcal/mol) |
| --- | --- | --- |
| 1 | C1-C2-C3-C4 -118°; C3-C4-C5-C6 -116°; C4-C5-C6-C7 -61° | 0.00 |
| 2 | C1-C2-C3-C4 -119°; C3-C4-C5-C6 -110°; C4-C5-C6-C7 64° | 0.03 |
| 3 | C1-C2-C3-C4 119°; C3-C4-C5-C6 -117°; C4-C5-C6-C7 -61° | 0.03 |
| 4 | C1-C2-C3-C4 119°; C3-C4-C5-C6 -116°; C4-C5-C6-C7 -178° | 0.16 |
| 5 | C1-C2-C3-C4 0°; C3-C4-C5-C6 116°; C4-C5-C6-C7 179° | 0.25 |

**CC(=O)OCSSCCC#N**

| conformer | shape | relative energy (kcal/mol) |
| --- | --- | --- |
| 1 | C1-C2-O4-C5 -176°; C2-O4-C5-S6 179°; O4-C5-S6-S7 -79°; C5-S6-S7-C8 103°; S6-S7-C8-C9 -64° | 0.00 |
| 2 | C1-C2-O4-C5 -178°; C2-O4-C5-S6 81°; O4-C5-S6-S7 78°; C5-S6-S7-C8 -85°; S6-S7-C8-C9 -64° | 0.70 |
| 3 | C1-C2-O4-C5 175°; C2-O4-C5-S6 -108°; O4-C5-S6-S7 56°; C5-S6-S7-C8 93°; S6-S7-C8-C9 -64° | 0.84 |
| 4 | C1-C2-O4-C5 -179°; C2-O4-C5-S6 -177°; O4-C5-S6-S7 -72°; C5-S6-S7-C8 85°; S6-S7-C8-C9 65° | 0.87 |
| 5 | C1-C2-O4-C5 179°; C2-O4-C5-S6 178°; O4-C5-S6-S7 72°; C5-S6-S7-C8 -87°; S6-S7-C8-C9 -67° | 1.68 |

**C/N=C(/CCl)CC(=O)O**

| conformer | shape | relative energy (kcal/mol) |
| --- | --- | --- |
| 1 | N2-C3-C4-Cl5 -120°; N2-C3-C6-C7 -93°; C3-C6-C7-O8 -13°; C6-C7-O9-H17 178° | 0.00 |
| 2 | N2-C3-C4-Cl5 116°; N2-C3-C6-C7 86°; C3-C6-C7-O8 -112°; C6-C7-O9-H17 -179° | 0.11 |
| 3 | N2-C3-C4-Cl5 -125°; N2-C3-C6-C7 76°; C3-C6-C7-O8 -26°; C6-C7-O9-H17 178° | 0.40 |
| 4 | N2-C3-C4-Cl5 128°; N2-C3-C6-C7 144°; C3-C6-C7-O8 -28°; C6-C7-O9-H17 177° | 0.47 |
| 5 | N2-C3-C4-Cl5 -121°; N2-C3-C6-C7 63°; C3-C6-C7-O8 -123°; C6-C7-O9-H17 1° | 2.57 |